Computed geometry (gas phase, Å, at the energy minimum)

29
C13H13F3
F -4.43 -1.15 1.79
C 0.51 -0.88 0.34
C 0.90 2.41 -1.48
H 3.27 -1.61 -1.49
C 1.20 2.84 -2.90
H 1.61 2.09 -3.56
H 3.05 2.93 -1.68
F -3.62 -3.06 1.22
C 2.05 3.34 -1.78
H -1.88 -2.68 3.12
H -1.96 -0.14 1.37
H 2.90 0.69 -2.27
H 0.04 2.86 -1.02
H 1.76 -2.62 0.19
C 1.59 -1.61 -0.16
H -0.51 1.01 0.29
C -3.73 -2.20 2.24
C 2.44 -1.04 -1.10
H 1.95 4.37 -1.48
C 1.16 1.01 -1.04
C -2.38 -1.78 2.77
H -0.02 -2.47 1.72
H 0.51 3.53 -3.36
F -4.46 -2.79 3.18
C 0.31 0.43 -0.11
C -1.55 -1.06 1.76
C 2.23 0.26 -1.54
H -2.58 -1.15 3.64
C -0.37 -1.52 1.33
SMILES: FC(F)(F)C/C=C/c1cccc(C2CC2)c1